## Tautomeric equilibria (computed, isolated molecules, 298.15 K, from a machine-learned potential, ±0.4 kcal/mol)

tautomer A	tautomer B	ΔH (A to B) (kcal/mol)	ΔG (A to B) (kcal/mol)
CC(=O)OC1CCC(N)C1	C=C(O)OC1CCC(N)C1	26.1	26.6
CC(C)C1CC(=O)N(N(C)C)C1	CC(C)C1C=C(O)N(N(C)C)C1	23.0	23.6
CC=CC(=O)C[N+](=O)[O-]	CC=CC(=O)C=[N+]([O-])O	1.8	3.3
CC=CC(=O)C[N+](=O)[O-]	CC=CC(O)=C[N+](=O)[O-]	-2.4	-0.9
CC=CC(=O)C[N+](=O)[O-]	C=CCC(O)=C=[N+]([O-])O	51.2	50.6
CC=CC(=O)C[N+](=O)[O-]	C=CCC(=O)C[N+](=O)[O-]	4.3	4.3